Computed reaction enthalpies from bond strengths (gas phase, 298.15 K, bond dissociation enthalpies in kJ/mol, machine-learned potential, ±2 kJ/mol)

C#CCC#CCC(=O)O + Cl (hydrogen chloride) -> C#CC(Cl)C#CCC(=O)O + [H][H] (hydrogen); broken C-H in C#CCC#CCC(=O)O 338, Cl-H in Cl (hydrogen chloride) 431; formed C-Cl in C#CC(Cl)C#CCC(=O)O 245, H-H in [H][H] (hydrogen) 435; ΔH 769 - 680 = 89 kJ/mol

C#CCC#CCOC(C)=O + S (hydrogen sulfide) -> C#CCC#CCS + CC(=O)O (acetic acid); broken C-O in C#CCC#CCOC(C)=O 311, S-H in S (hydrogen sulfide) 380; formed C-S in C#CCC#CCS 258, O-H in CC(=O)O (acetic acid) 457; ΔH 691 - 715 = -24 kJ/mol

C=CCC#CCC + BrBr (bromine) -> CCC#CBr + C=CCBr; broken C-C in C=CCC#CCC 458, Br-Br in BrBr (bromine) 192; formed C-Br in CCC#CBr 400, C-Br in C=CCBr 235; ΔH 650 - 635 = 15 kJ/mol